Calculated positions (Å), relaxed molecules. Atoms in no particular order

{"atoms": ["H", "H", "H", "H", "C", "H", "H", "H", "Br", "H", "H", "C", "C", "C", "C", "C", "H", "C", "H", "C", "C", "H", "H"],
 "positions": [[2.12, 0.695, -0.701], [-3.031, -2.317, -0.562], [2.597, 0.305, 1.923], [0.789, 1.845, -0.928], [-1.951, -1.209, -2.124], [-1.437, 0.338, -0.677], [1.49, 1.274, 2.918], [1.497, 3.06, 1.153], [-1.21, -2.78, -2.918], [-0.537, -2.572, -0.069], [3.121, 2.459, 0.77], [2.082, 2.173, 0.915], [-0.49, -1.492, 0.005], [0.675, 0.539, 0.931], [-2.877, -1.328, -0.967], [1.777, 1.024, 1.899], [-3.735, -0.674, -0.934], [-1.493, -0.738, -0.767], [-2.144, -0.464, -2.878], [0.46, -0.93, 0.758], [1.403, 1.335, -0.188], [-0.263, 1.044, 1.17], [1.158, -1.585, 1.269]]}

Bonds of each atom but hydrogen, with their lengths:
C5: Br9 1.910, C15 1.487, C18 1.508, H19 1.077
Br9: C5 1.910
C12: H8 1.089, H11 1.087, C16 1.543, C21 1.543
C13: H10 1.084, C18 1.473, C20 1.336
C14: C16 1.545, C20 1.495, C21 1.554, H22 1.092
C15: H2 1.080, C5 1.487, H17 1.079, C18 1.518
C16: H3 1.091, H7 1.088, C12 1.543, C14 1.545
C18: C5 1.508, H6 1.081, C13 1.473, C15 1.518
C20: C13 1.336, C14 1.495, H23 1.085
C21: H1 1.089, H4 1.088, C12 1.543, C14 1.554

Double bond: C13=C20

C13=C20 Z: C18 and C14 on the same side

SMILES: Br[C@H]1C[C@H]1/C=C\C1CCC1

Atoms in the order of the SMILES: Br9, C5, C15, C18, C13, C20, C14, C21, C12, C16


{"atoms": ["F", "H", "F", "H", "O", "O", "C", "C", "H", "O", "O", "C", "H", "C", "C", "C", "H", "F", "H", "H", "H", "H"],
 "positions": [[2.6, -2.264, -2.411], [-3.249, 1.395, 0.566], [2.445, -0.2, -3.01], [0.132, -0.688, 2.142], [0.904, -0.416, 1.619], [0.192, 1.695, 1.001], [1.514, 0.414, -0.484], [-1.969, -0.205, 1.076], [-0.751, -1.14, -0.395], [1.639, -0.893, -1.055], [-1.73, -0.674, 2.173], [-3.326, 0.318, 0.719], [1.24, 1.132, -1.255], [0.429, 0.363, 0.576], [2.61, -1.022, -1.965], [-0.895, -0.137, 0.009], [-1.207, 0.518, -0.802], [3.822, -0.763, -1.465], [2.451, 0.705, -0.009], [0.845, 1.879, 1.682], [-3.66, -0.117, -0.223], [-4.036, 0.104, 1.51]]}

Bonds of each atom but hydrogen, with their lengths:
F1: C15 1.320
F3: C15 1.340
O5: H4 0.971, C14 1.386
O6: C14 1.418, H20 0.961
C7: O10 1.432, H13 1.089, C14 1.518, H19 1.090
C8: O11 1.217, C12 1.497, C16 1.515
O10: C7 1.432, C15 1.337
O11: C8 1.217
C12: H2 1.091, C8 1.497, H21 1.090, H22 1.084
C14: O5 1.386, O6 1.418, C7 1.518, C16 1.525
C15: F1 1.320, F3 1.340, O10 1.337, F18 1.336
C16: C8 1.515, H9 1.091, C14 1.525, H17 1.088
F18: C15 1.336

Double bond: C8=O11

SMILES: CC(=O)CC(O)(O)COC(F)(F)F

Atoms in the order of the SMILES: C12, C8, O11, C16, C14, O5, O6, C7, O10, C15, F1, F3, F18


{"atoms": ["H", "O", "H", "O", "H", "C", "H", "C", "H", "C", "C", "N", "H", "O", "H"],
 "positions": [[0.651, 1.715, 1.0], [-1.709, 0.898, 0.93], [1.703, -1.377, -1.528], [-2.713, -0.14, -0.803], [-1.511, -1.097, -1.885], [1.835, -0.763, -0.655], [0.448, 0.307, 2.028], [0.992, 0.697, 1.171], [2.052, 0.716, 1.407], [-1.705, 0.134, -0.173], [0.811, -0.161, -0.043], [-0.49, -0.327, -0.55], [-2.634, 1.142, 1.053], [-0.555, -1.118, -1.695], [2.826, -0.623, -0.255]]}

Bonds of each atom but hydrogen, with their lengths:
O2: C10 1.342, H13 0.965
O4: C10 1.220
C6: H3 1.075, C11 1.336, H15 1.078
C8: H1 1.087, H7 1.087, H9 1.086, C11 1.498
C10: O2 1.342, O4 1.220, N12 1.353
C11: C6 1.336, C8 1.498, N12 1.406
N12: C10 1.353, C11 1.406, O14 1.393
O14: H5 0.975, N12 1.393

Double bonds: O4=C10, C6=C11

SMILES: C=C(C)N(O)C(=O)O

Atoms in the order of the SMILES: C6, C11, C8, N12, O14, C10, O4, O2